**Computed proton affinities (gas phase, 298.15 K, machine-learned potential, ±0.02 eV)**

CC(=O)Oc1cc(C(C)(C)C)c(C2CC2)o1:

ion formed: atom; proton affinity (eV)
CC(=[OH+])Oc1cc(C(C)(C)C)c(C2CC2)o1: O; 8.748

CCC=[O+][O-]:

CCC=[OH+2][O-]: O; 6.260

BrC1C=COC=C1:

BrC1C=C[OH+]C=C1: O; 7.338

NC#CC1CCCCC1:

[NH3+]C#CC1CCCCC1: N; 8.683

FC#CCC1CO1:

FC#CCC1C[OH+]1: O; 8.313

C=CC(OCC=CF)C1CC1:

C=CC([OH+]CC=CF)C1CC1: O; 8.912

Cc1ccc(C(=O)CC=O)cc1:

Cc1ccc(C(=[OH+])CC=O)cc1: O; 9.250

CN(C)c1ccc2cccc(S(C)(=O)=O)c2c1:

C[NH+](C)c1ccc2cccc(S(C)(=O)=O)c2c1: N; 9.692
CN(C)c1ccc2cccc(S(C)(=O)=[OH+])c2c1: O; 8.955

C1NC2ONCC2CS1:

C1[NH2+]C2ONCC2CS1: N; 9.759
C1NC2O[NH2+]CC2CS1: N; 9.682
C1NC2ONCC2C[SH+]1: S; 8.814

O=C1C=CC=CC1B(O)O:

OB(O)C1C=CC=CC1=[OH+]: O; 9.213

CS(=O)(=O)c1cocc1Cc1ccccc1:

CS(=O)(=[OH+])c1cocc1Cc1ccccc1: O; 8.772

CN(C)CNC(=O)CC#N:

C[NH+](C)CNC(=O)CC#N: N; 9.809
CN(C)CNC(=[OH+])CC#N: O; 8.803
CN(C)CNC(=O)CC#[NH+]: N; 8.331